# Computed bond lengths and angles (isolated molecules, atoms numbered as in the SMILES, hydrogens last)

## CN(C)/C=C\C(=O)CC(F)F

bond	length (Å)
C1-N2	1.449
N2-C3	1.447
N2-C4	1.339
C4=C5	1.371
C5-C6	1.442
C6=O7	1.229
C6-C8	1.525
C8-C9	1.503
C9-F10	1.364
C9-F11	1.361

angle	value (degrees)
C1-N2-C3	116.7
C1-N2-C4	123.0
C3-N2-C4	120.2
N2-C4-C5	129.3
C4-C5-C6	127.4
C5-C6-O7	125.2
C5-C6-C8	116.6
O7-C6-C8	118.1
C6-C8-C9	109.9
C8-C9-F10	109.7
C8-C9-F11	110.1
F10-C9-F11	106.7

## CP(C)c1c(Cl)cccc1NC(=O)N[C@@H]1CCCO1

bond	length (Å)
C1-P2	1.831
P2-C3	1.830
P2-C4	1.840
C4:C5	1.401
C5-Cl6	1.742
C5:C7	1.387
C7:C8	1.386
C8:C9	1.384
C9:C10	1.398
C10-N11	1.398
N11-C12	1.380
C12=O13	1.218
C12-N14	1.375
N14-C15	1.463
C15-C16	1.519
C16-C17	1.525
C17-C18	1.520
C18-O19	1.438
C10:C4	1.422
O19-C15	1.410

angle	value (degrees)
C1-P2-C3	103.0
C1-P2-C4	104.7
C3-P2-C4	104.4
P2-C4-C5	127.1
P2-C4-C10	116.7
C5-C4-C10	116.2
C4-C5-Cl6	121.5
C4-C5-C7	123.3
Cl6-C5-C7	115.2
C5-C7-C8	118.6
C7-C8-C9	121.0
C8-C9-C10	119.8
C9-C10-N11	121.0
C9-C10-C4	121.1

## C=C[C@@H](Cl)OC(=O)CO

bond	length (Å)
C1=C2	1.330
C2-C3	1.484
C3-Cl4	1.790
C3-O5	1.416
O5-C6	1.348
C6=O7	1.201
C6-C8	1.504
C8-O9	1.398

angle	value (degrees)
C1-C2-C3	121.8
C2-C3-Cl4	110.1
C2-C3-O5	108.3
Cl4-C3-O5	108.6
C3-O5-C6	115.9
O5-C6-O7	124.8
O5-C6-C8	111.4
O7-C6-C8	123.9
C6-C8-O9	110.9